## Electron affinities of radicals, computed (isolated molecules, 298.15 K, machine-learned potential, ±0.02 eV)

| radical | anion | electron affinity (eV) |
| --- | --- | --- |
| [NH]c1ccc(C2CC2)cc1 | [NH-]c1ccc(C2CC2)cc1 | 1.541 |
| O=C(O)[CH]C1CC1 | O=C(O)[CH-]C1CC1 | 1.553 |
| O=C(O)[C]1CC1 | O=C(O)[C-]1CC1 | 1.728 |
| O=C(O)[CH]C1CC1C(=O)O | O=C(O)[CH-]C1CC1C(=O)O | 2.028 |
| O=C(O)[CH]C1CC1CCO | O=C(O)[CH-]C1CC1CCO | 2.128 |
| O=C(O)[C]1CC1F | O=C(O)[C-]1CC1F | 2.324 |
| O=C(O)CC1C[C]1C(=O)O | O=C(O)CC1C[C-]1C(=O)O | 2.695 |
| [O]C(=O)C1CC1 | O=C([O-])C1CC1 | 3.364 |
| [O]C(=O)CC1CC1 | O=C([O-])CC1CC1 | 3.365 |
| [O]C(=O)C1CC1F | O=C([O-])C1CC1F | 3.663 |
| [O]C(=O)CC1CC1CCO | O=C([O-])CC1CC1CCO | 3.927 |
| [O]C(=O)C1CC1CC(=O)O | O=C(O)CC1CC1C(=O)[O-] | 4.255 |